**Vibrations, computed (isolated molecules, harmonic)**

Cc1cccc(S(=O)(=O)N(C(C)C)[C@@H]2COC[C@H](Cl)C2)n1, C14H21ClN2O3S:

Vibrational wavenumbers, cm⁻¹: 18, 34, 40, 51, 69, 75, 86, 121, 143, 161, 178, 203, 213, 217, 232, 248, 269, 285, 301, 304, 312, 333, 347, 364, 412, 429, 437, 444, 469, 486, 520, 538, 552, 570, 603, 639, 695, 740, 750, 807, 836, 879, 884, 908, 921, 929, 935, 955, 960, 969, 990, 1004, 1014, 1021, 1032, 1063, 1110, 1128, 1141, 1150, 1157, 1158, 1168, 1171, 1179, 1197, 1210, 1212, 1237, 1250, 1281, 1287, 1308, 1312, 1322, 1358, 1361, 1380, 1384, 1394, 1404, 1406, 1416, 1418, 1425, 1438, 1443, 1486, 1487, 1487, 1493, 1499, 1501, 1503, 1508, 1511, 1523, 1610, 1637, 2981, 2997, 3040, 3043, 3045, 3048, 3082, 3100, 3111, 3116, 3118, 3119, 3123, 3128, 3131, 3132, 3143, 3157, 3192, 3207, 3230
Zero-point energy: 911 kJ/mol
Entropy at 298.15 K (vibrations below 60 cm^-1 counted as 60): 631.1 J/(mol K)
Rotational constants (GHz): 0.343, 0.217, 0.160

Cc1cccc(S(=O)(=O)Nc2cnsn2)n1, C8H8N4O2S2:

Vibrational wavenumbers, cm⁻¹: 24, 26, 48, 56, 107, 139, 150, 202, 247, 283, 297, 311, 348, 365, 432, 440, 522, 535, 550, 564, 598, 625, 684, 700, 711, 746, 756, 802, 807, 832, 883, 900, 922, 931, 1004, 1015, 1023, 1031, 1064, 1108, 1160, 1180, 1219, 1238, 1284, 1291, 1321, 1399, 1416, 1428, 1439, 1456, 1485, 1491, 1499, 1560, 1607, 1638, 3050, 3123, 3144, 3194, 3209, 3232, 3257, 3569
Zero-point energy: 441 kJ/mol
Entropy at 298.15 K (vibrations below 60 cm^-1 counted as 60): 504.9 J/(mol K)
Rotational constants (GHz): 0.625, 0.391, 0.278